Calculated effects of one substituent (gas phase, 298.15 K, from a machine-learned potential, ±0.5 kcal/mol):

**Bond dissociation enthalpy**

substituent	molecule	product	bond dissociation enthalpy (kcal/mol)
bromo	CCCN(C)C(=O)CBr	CCC[N]C(=O)CBr + [CH3]	89.4
formyl	CCCN(C)C(=O)CC=O	CCC[N]C(=O)CC=O + [CH3]	89.9
hydroxy	CCCN(C)C(=O)CO	CCC[N]C(=O)CO + [CH3]	90.1
acetamido	CCCN(C)C(=O)CNC(C)=O	CCC[N]C(=O)CNC(C)=O + [CH3]	90.7
acetyl	CCCN(C)C(=O)CC(C)=O	CCC[N]C(=O)CC(C)=O + [CH3]	90.8

**Deprotonation enthalpy**

substituent	molecule	product	deprotonation enthalpy (kcal/mol)
nitro	N#CC(O)C[N+](=O)[O-]	N#CC(O)[CH-][N+](=O)[O-]	333.3
methylsulfonyl	CS(=O)(=O)CC(O)C#N	CS(=O)(=O)[CH-]C(O)C#N	346.8
cyano	N#CCC(O)C#N	N#C[CH-]C(O)C#N	347.4
carboxy	N#CC(O)CC(=O)O	N#CC(O)[CH-]C(=O)O	347.7
carbamoyl	N#CC(O)CC(N)=O	N#CC(O)[CH-]C(N)=O	353.4

**Hydrolysis of the C(=O)-N bond with O**

substituent	molecule	product	reaction enthalpy (kcal/mol)
vinyl	C=CCC(=O)Nc1cccc(F)c1	C=CCC(=O)O + Nc1cccc(F)c1	2.7
formyl	O=CCC(=O)Nc1cccc(F)c1	Nc1cccc(F)c1 + O=CCC(=O)O	4.4
ethynyl	C#CCC(=O)Nc1cccc(F)c1	C#CCC(=O)O + Nc1cccc(F)c1	5.1
chloro	O=C(CCl)Nc1cccc(F)c1	Nc1cccc(F)c1 + O=C(O)CCl	5.5
methoxy	COCC(=O)Nc1cccc(F)c1	COCC(=O)O + Nc1cccc(F)c1	5.7